Distorted molecules, calculated positions (Å), displacements from the relaxed shape (Å), forces (eV/Å, ±0.009) and work on the way back, half of force times distance (eV). Atoms in the order of the SMILES, hydrogens last

# NC(=O)/C=C/C=O

12
positions, displacements, forces, work
N 2.210 -0.825 0.483 0.000 0.000 0.000 -0.054 0.043 0.047 0.000
C 1.161 -0.686 -0.368 0.000 0.000 0.000 -0.060 -0.063 -0.226 0.000
O 1.158 -1.145 -1.492 0.000 0.000 0.000 -0.030 0.022 0.032 0.000
C 0.006 0.077 0.190 0.000 0.000 0.000 2.206 -0.001 2.460 0.000
C -1.087 0.322 -0.437 0.007 0.038 0.101 -1.733 -1.803 -6.322 0.360
C -2.226 1.037 0.023 0.000 0.000 0.000 -0.696 0.970 1.566 0.000
O -3.251 1.257 -0.579 0.000 0.000 0.000 0.177 -0.189 -0.261 0.000
H 2.203 -0.437 1.406 0.000 0.000 0.000 -0.013 -0.002 -0.007 0.000
H 3.017 -1.331 0.167 0.000 0.000 0.000 -0.017 0.008 -0.017 0.000
H 0.072 0.463 1.202 0.000 0.000 0.000 0.322 -0.072 0.185 0.000
H -1.170 -0.097 -1.548 0.000 0.000 0.000 0.163 0.896 2.367 0.000
H -2.085 1.404 1.055 0.000 0.000 0.000 -0.264 0.191 0.174 0.000

Sum of the work: 0.360 eV. Energy above the relaxed shape: 0.378 eV

# O=C1OC[C@@H]([C@@H]2CO2)[C@@H]1CF

20
positions, displacements, forces, work
O -3.081 -0.255 0.795 0.020 -0.001 0.016 -2.832 -1.149 0.457 0.024
C -2.057 0.250 0.573 -0.025 0.008 -0.003 3.516 0.346 -0.344 0.042
O -1.825 1.562 0.648 -0.016 -0.007 -0.028 0.480 0.902 0.096 0.008
C -0.412 1.874 0.442 0.017 0.009 0.018 -0.569 -0.781 -0.019 0.009
C 0.159 0.634 -0.324 0.016 -0.024 0.009 -1.063 0.591 0.642 0.013
C 1.594 0.523 -0.065 -0.020 -0.003 -0.020 2.095 -0.023 0.846 0.029
C 2.315 -0.734 0.212 0.022 0.005 -0.002 -2.811 0.053 0.465 0.031
O 1.944 0.169 1.300 0.001 0.025 0.009 0.110 -0.469 -0.884 0.010
C -0.744 -0.485 0.185 0.015 -0.011 0.040 -1.415 0.714 -2.176 0.058
C -1.148 -1.538 -0.871 -0.019 -0.014 0.006 1.106 0.900 0.180 0.016
F -0.011 -2.241 -1.254 -0.006 0.004 0.005 0.145 -0.165 -0.114 0.001
H -0.412 2.775 -0.165 -0.023 -0.016 -0.022 0.253 0.096 0.218 0.006
H 0.070 2.005 1.436 -0.007 0.010 0.055 -0.308 -0.023 -0.784 0.021
H 0.037 0.788 -1.386 0.031 -0.014 0.022 -0.308 0.017 -0.432 0.010
H 2.216 1.364 -0.427 -0.002 0.016 -0.009 -0.463 -0.466 0.091 0.004
H 1.738 -1.678 0.152 0.006 -0.018 -0.022 0.477 0.757 0.202 0.008
H 3.329 -0.802 0.017 -0.026 0.012 -0.005 1.806 -0.021 -0.272 0.023
H -0.344 -0.916 1.054 -0.007 0.030 0.018 0.538 -0.800 1.213 0.003
H -1.821 -2.246 -0.437 0.034 -0.027 0.025 -0.634 -0.267 0.044 0.007
H -1.528 -1.059 -1.790 0.013 0.005 -0.015 -0.119 -0.212 0.569 0.006

Sum of the work: 0.327 eV. Energy above the relaxed shape: 0.325 eV

# FC=C=Cc1ccncc1

16
positions, displacements, forces, work
F 0.565 -1.209 -3.988 -0.026 0.021 -0.027 0.450 0.368 0.942 0.015
C 1.295 -0.635 -2.939 -0.039 0.000 0.067 4.396 -6.394 -7.300 0.330
C 0.871 0.166 -2.166 0.069 0.042 -0.075 -5.920 8.847 11.986 0.468
C 0.342 1.016 -0.839 0.019 0.124 0.301 3.598 -4.347 -9.962 1.735
C -0.138 0.336 0.283 -0.009 -0.075 0.109 0.561 6.104 -1.490 0.313
C -0.133 -0.952 0.486 0.007 -0.010 -0.027 -0.834 -4.818 2.459 0.012
C -0.583 -1.321 1.879 -0.008 -0.009 0.103 1.554 -3.478 -4.645 0.230
N -0.977 -0.510 2.767 0.015 -0.063 0.058 -0.884 3.117 -0.576 0.122
C -1.058 0.861 2.294 -0.079 0.017 -0.081 0.108 1.395 4.310 0.167
C -0.543 1.443 1.146 0.019 0.125 0.010 -1.607 -10.090 3.905 0.626
H 2.374 -0.899 -3.029 -0.013 -0.045 0.064 -0.953 -0.039 -0.005 -0.007
H 0.282 1.972 -1.328 0.037 0.012 -0.012 -0.419 0.769 1.398 0.012
H 0.141 -1.797 -0.283 -0.041 -0.106 -0.086 -0.466 2.102 1.620 0.172
H -0.557 -2.465 1.963 0.036 -0.108 -0.096 -0.154 1.764 0.933 0.143
H -1.395 1.475 3.233 -0.076 -0.061 0.098 0.404 -0.784 -2.223 0.100
H -0.498 2.375 0.910 0.078 -0.004 -0.018 0.169 5.483 -1.355 -0.008

Sum of the work: 4.428 eV. Energy above the relaxed shape: 5.033 eV

# C=C[C@@H](Cl)S/C=C/[C@@H]1CO1

19
positions, displacements, forces, work
C -1.739 1.688 -1.722 0.000 0.000 0.000 -0.014 0.002 -0.005 0.000
C -0.722 1.066 -2.311 0.000 0.000 0.000 0.062 0.348 0.277 0.000
C 0.734 1.350 -2.111 0.000 0.000 0.000 0.311 0.689 0.755 0.000
Cl 1.059 2.974 -1.054 0.030 0.148 0.096 -0.390 -1.808 -1.214 0.198
S 1.609 -0.085 -1.442 0.000 0.000 0.000 -0.107 0.485 0.055 0.000
C 0.762 -0.294 0.072 0.000 0.000 0.000 -0.017 -0.045 0.012 0.000
C 1.335 -0.873 1.129 0.000 0.000 0.000 -0.004 0.000 -0.037 0.000
C 0.590 -1.150 2.376 0.000 0.000 0.000 0.009 0.023 0.032 0.000
C -0.518 -2.113 2.417 0.000 0.000 0.000 -0.004 -0.002 0.008 0.000
O -0.762 -0.706 2.424 0.000 0.000 0.000 -0.010 -0.012 -0.008 0.000
H -2.754 1.387 -1.931 0.000 0.000 0.000 -0.022 -0.008 -0.011 0.000
H -1.581 2.506 -1.035 0.000 0.000 0.000 0.032 0.000 0.009 0.000
H -0.902 0.244 -2.994 0.000 0.000 0.000 0.055 0.011 -0.009 0.000
H 1.218 1.518 -3.071 0.000 0.000 0.000 0.087 0.319 0.163 0.000
H -0.272 0.025 0.106 0.000 0.000 0.000 -0.003 0.001 -0.005 0.000
H 2.377 -1.166 1.106 0.000 0.000 0.000 0.013 -0.005 0.001 0.000
H 1.139 -0.987 3.297 0.000 0.000 0.000 0.000 0.002 -0.007 0.000
H -0.754 -2.623 3.342 0.000 0.000 0.000 0.005 0.010 -0.014 0.000
H -0.791 -2.615 1.498 0.000 0.000 0.000 -0.002 -0.009 -0.004 0.000

Sum of the work: 0.198 eV. Energy above the relaxed shape: 0.231 eV

# N#CC[C@@H](N)CCC(=O)O

20
positions, displacements, forces, work
N 0.065 -1.123 3.604 -0.041 -0.034 -0.064 -0.787 -6.728 4.906 0.026
C 0.206 -0.240 2.968 0.036 -0.054 0.020 0.168 7.065 -5.286 0.241
C 0.271 0.895 2.040 -0.015 -0.008 0.062 1.023 0.851 -1.308 0.052
C 0.541 0.394 0.520 0.027 0.039 -0.035 1.097 -0.197 1.956 0.023
N 1.738 -0.513 0.436 0.016 -0.068 0.020 -0.387 9.524 -7.953 0.406
C -0.639 -0.388 0.173 0.049 0.072 0.080 -1.238 -3.011 -3.575 0.282
C -0.638 -0.854 -1.384 -0.022 -0.028 -0.005 2.637 1.133 1.670 0.049
C -0.847 0.354 -2.250 -0.008 -0.003 0.028 1.515 -5.576 -0.521 0.005
O -1.103 1.420 -1.942 0.022 -0.052 -0.018 -1.766 6.433 2.493 0.209
O -0.650 0.029 -3.497 0.041 0.000 0.080 0.326 -1.395 -2.373 0.088
H 1.140 1.501 2.356 0.018 -0.035 0.082 -0.449 -0.061 -0.146 0.009
H -0.631 1.559 2.007 -0.010 0.052 -0.006 0.661 -0.860 0.482 0.027
H 0.616 1.283 -0.146 0.001 0.058 -0.051 0.313 -0.664 0.615 0.035
H 2.546 0.077 0.549 -0.004 -0.028 -0.050 0.343 -0.370 0.152 -0.001
H 1.682 -1.127 1.037 -0.035 0.086 -0.042 -0.510 -7.773 7.690 0.487
H -1.552 0.149 0.249 0.048 0.042 -0.034 -0.742 0.567 0.574 0.016
H -0.723 -1.363 0.680 0.019 0.011 -0.009 0.153 0.652 0.464 -0.003
H -1.375 -1.574 -1.638 -0.005 -0.003 0.000 -0.703 -0.711 0.063 -0.003
H 0.398 -1.286 -1.647 0.046 -0.024 -0.024 -1.623 0.577 0.411 0.049
H -0.877 0.774 -4.045 -0.015 -0.059 0.037 -0.031 0.543 -0.317 0.022

Sum of the work: 2.019 eV. Energy above the relaxed shape: 1.909 eV

# C#CCc1ccc(CCO)s1

21
positions, displacements, forces, work
C -2.453 -3.255 1.128 -0.012 0.014 -0.022 -4.176 -1.425 -0.882 -0.025
C -1.357 -2.937 1.397 -0.048 -0.009 0.015 5.159 1.612 0.789 0.125
C 0.082 -2.478 1.661 0.023 0.012 -0.004 -1.908 -2.232 1.103 0.038
C 0.466 -1.292 0.949 0.022 -0.057 0.014 -0.606 3.694 -0.951 0.119
C 1.518 -1.014 0.134 -0.017 0.023 -0.007 0.467 -1.394 0.218 0.021
C 1.609 0.293 -0.386 -0.008 0.002 -0.019 0.033 0.483 -0.200 -0.002
C 0.582 1.085 0.032 -0.009 -0.005 -0.020 0.003 -0.235 0.415 0.004
C 0.306 2.477 -0.355 0.011 -0.023 -0.006 -0.353 2.143 0.074 0.027
C -0.732 2.558 -1.516 -0.011 -0.002 -0.030 0.252 -0.217 1.615 0.025
O -0.237 1.926 -2.653 0.019 0.021 -0.003 -0.349 0.717 -0.765 -0.005
S -0.492 0.226 1.074 -0.001 0.020 0.010 0.393 -0.971 0.002 0.010
H -3.451 -3.612 0.911 -0.014 -0.043 -0.028 0.706 0.345 0.148 0.014
H 0.154 -2.368 2.759 -0.014 -0.018 0.018 0.146 0.074 -0.463 0.006
H 0.763 -3.282 1.373 0.005 -0.006 -0.002 -0.118 -0.060 0.089 0.000
H 2.228 -1.799 -0.055 -0.025 0.017 0.016 0.297 -0.045 -0.231 0.006
H 2.397 0.674 -1.036 -0.009 0.027 -0.022 -0.204 -0.272 0.202 0.005
H -0.080 3.122 0.502 0.005 0.050 0.002 0.384 -0.982 -0.874 0.024
H 1.235 2.991 -0.701 0.013 0.022 -0.021 -0.544 -0.575 0.213 0.012
H -0.911 3.599 -1.743 -0.016 0.003 0.029 0.013 0.185 -0.273 0.004
H -1.676 2.136 -1.117 -0.004 0.002 0.035 0.263 -0.035 -0.505 0.009
H -0.054 1.022 -2.451 -0.012 0.021 -0.047 0.141 -0.810 0.276 0.016

Sum of the work: 0.432 eV. Energy above the relaxed shape: 0.440 eV